# Reaction enthalpies from bond strengths, computed (gas phase, 298.15 K, bond dissociation enthalpies in kJ/mol, machine-learned potential, ±2 kJ/mol)

C#Cc1cc(CN)no1 + chlorine, ClCl → C#Cc1cc(C(N)Cl)no1 + hydrogen chloride, Cl
Broken: C-H in C#Cc1cc(CN)no1 349.3, Cl-Cl in chlorine, ClCl 242.0
Formed: C-Cl in C#Cc1cc(C(N)Cl)no1 294.7, H-Cl in hydrogen chloride, Cl 431.1
ΔH = 591.3 - 725.8 = -134.5 kJ/mol

C#Cc1cc(O)on1 + chloromethane, CCl → C#Cc1cc(OC)on1 + hydrogen chloride, Cl
Broken: O-H in C#Cc1cc(O)on1 328.8, C-Cl in chloromethane, CCl 349.7
Formed: O-C in C#Cc1cc(OC)on1 235.5, H-Cl in hydrogen chloride, Cl 431.1
ΔH = 678.5 - 666.6 = 11.9 kJ/mol